**Bonds broken and formed (computed, isolated molecules, 298.15 K, bond dissociation enthalpies in kJ/mol, ±2 kJ/mol)**

CC#CC1COC(=O)C1C(=O)OC + ClCl → Cl + COC(=O)C1C(=O)OCC1C#CCCl; broken H-C in CC#CC1COC(=O)C1C(=O)OC 383, Cl-Cl in ClCl 242; formed H-Cl in Cl 431, C-Cl in COC(=O)C1C(=O)OCC1C#CCCl 292; ΔH 625 - 723 = -98 kJ/mol

CN(C)N(C#N)C(=O)O + C → CN(C)C + N#CNC(=O)O; broken N-N in CN(C)N(C#N)C(=O)O 264, C-H in C 438; formed N-C in CN(C)C 330, N-H in N#CNC(=O)O 428; ΔH 702 - 758 = -56 kJ/mol

CCCC=CC(=O)CC#N + N → N#CCC(=O)C=CCCN + C; broken C-C in CCCC=CC(=O)CC#N 380, N-H in N 449; formed C-N in N#CCC(=O)C=CCCN 366, C-H in C 438; ΔH 829 - 804 = 25 kJ/mol